Conformers (calculated, gas phase, atoms numbered as in the SMILES, hydrogens last, from a machine-learned potential, ±0.4 kJ/mol)

**O=C=C/C=C\C(=O)O**

conformer: shape | relative energy (kJ/mol)
- 1: C2-C3-C4-C5 0°; C4-C5-C6-O7 0°; C5-C6-O8-H12 180° | 0.00
- 2: C2-C3-C4-C5 -180°; C4-C5-C6-O7 0°; C5-C6-O8-H12 -180° | 2.27
- 3: C2-C3-C4-C5 -180°; C4-C5-C6-O7 180°; C5-C6-O8-H12 180° | 11.22
- 4: C2-C3-C4-C5 -1°; C4-C5-C6-O7 180°; C5-C6-O8-H12 180° | 18.30
- 5: C2-C3-C4-C5 -180°; C4-C5-C6-O7 0°; C5-C6-O8-H12 0° | 23.63

**O=C=C/C=C/C(F)(F)F**

- 1: C2-C3-C4-C5 -180°; C4-C5-C6-F7 -120° | 0.00
- 2: C2-C3-C4-C5 0°; C4-C5-C6-F7 0° | 6.40

**O=C=C/C=C/C(F)F**

- 1: C2-C3-C4-C5 180°; C4-C5-C6-F7 -122° | 0.00
- 2: C2-C3-C4-C5 0°; C4-C5-C6-F7 121° | 6.19

**O=C=C/C=C\C(F)F**

- 1: C2-C3-C4-C5 -180°; C4-C5-C6-F7 -122° | 0.00
- 2: C2-C3-C4-C5 29°; C4-C5-C6-F7 154° | 6.08
- 3: C2-C3-C4-C5 -7°; C4-C5-C6-F7 -17° | 10.76

**O=C=C/C=C/C=O**

- 1: C2-C3-C4-C5 -180°; C4-C5-C6-O7 -180° | 0.00
- 2: C2-C3-C4-C5 0°; C4-C5-C6-O7 -179° | 5.76
- 3: C2-C3-C4-C5 180°; C4-C5-C6-O7 0° | 6.26
- 4: C2-C3-C4-C5 0°; C4-C5-C6-O7 0° | 12.19

**O=C=C/C=C\C=O**

- 1: C2-C3-C4-C5 180°; C4-C5-C6-O7 0° | 0.00
- 2: C2-C3-C4-C5 -180°; C4-C5-C6-O7 180° | 8.21
- 3: C2-C3-C4-C5 -22°; C4-C5-C6-O7 176° | 17.74